## Calculated geometry (gas phase, Å, at the energy minimum)

28
C8H16O3Si
H 1.393 -2.267 -0.652
C 0.935 1.475 -1.780
H -0.827 -3.407 -1.737
H -1.858 0.251 1.440
H -0.123 3.128 0.855
C -0.730 -2.794 -0.844
H 0.002 1.330 -2.327
C -0.869 1.697 2.217
H 1.714 0.894 -2.275
O -1.422 -0.635 -0.123
H 0.516 -1.370 -1.902
H -2.662 -2.284 0.056
H -0.609 -3.453 0.014
H 2.198 0.816 1.987
C -1.935 -1.877 -0.645
H 1.208 2.529 -1.857
H 2.822 2.001 0.845
C 0.439 -1.809 -0.906
O -1.698 0.639 2.319
H -1.414 2.110 0.186
C -0.522 2.116 0.815
Si 0.741 0.975 0.004
H 3.057 0.281 0.537
C 2.355 1.019 0.927
C 0.004 -0.765 0.109
H -2.439 -1.652 -1.585
O -0.431 2.225 3.204
H 0.153 -1.175 1.118

Structure: C[Si](C)(CC(=O)O)[C@@H]1CCCO1

46
C14H23N3O4SSi
H -0.080 3.565 -3.301
H -1.539 1.268 3.245
H -1.881 2.631 0.010
H 1.288 -2.571 3.114
C -0.633 3.198 -2.435
H 2.185 1.867 -2.354
C -0.723 -0.660 -0.307
C -2.009 0.555 2.556
O 2.094 3.113 -0.212
C -1.326 -1.293 0.951
H -3.166 1.931 1.617
C 0.998 -2.853 1.002
C 3.115 -2.469 1.948
S -0.770 -2.995 1.062
N -2.534 1.190 1.355
N 2.989 -2.784 -0.329
C 1.673 -2.943 -0.215
Si -0.216 1.411 -2.106
H -0.175 -0.657 -3.478
H 0.229 0.756 -4.451
H -1.449 0.438 -4.013
H -0.842 -1.354 -1.141
H 1.932 0.240 -1.686
O 1.945 1.101 0.752
N 3.714 -2.534 0.762
H 0.346 -0.553 -0.115
H -2.285 0.537 -1.163
O -1.175 -3.676 -0.134
C -1.520 1.691 0.428
C 1.913 1.773 -0.252
H 1.138 -3.160 -1.130
C -0.420 0.391 -3.653
H -0.379 3.833 -1.587
O -1.114 -3.517 2.352
H -0.578 1.916 0.944
C 1.624 1.283 -1.624
H -2.852 0.100 3.078
H -2.408 -1.424 0.853
H 3.776 -2.280 2.782
C 1.742 -2.623 2.135
C -0.978 -0.522 2.225
C -1.294 0.705 -0.724
H 2.256 3.333 0.714
H 0.010 -0.074 2.095
H -1.697 3.317 -2.646
H -0.923 -1.201 3.075

Structure: C[Si](C)(CC(=O)O)[C@@H]1CNCC[C@H](S(=O)(=O)c2ccnnc2)C1

42
C10H19FN4O6SSi
H -0.629 2.151 3.685
C 2.933 -2.375 1.067
O 2.476 -1.202 0.475
H -2.340 0.958 1.925
C -1.613 1.254 1.174
N 1.169 2.251 2.652
O -2.325 3.649 1.863
H 2.833 -2.343 2.148
C 1.309 -0.714 0.970
C -0.058 0.271 -4.075
H -0.403 -0.369 -4.888
O -2.666 -1.387 0.069
H -0.647 1.190 -4.097
H 1.711 0.778 3.690
C 0.449 0.590 -1.120
O -2.267 -3.148 -1.255
C -2.342 -1.955 -1.120
N -0.520 0.334 1.208
Si -0.214 -0.596 -2.434
H 3.958 -2.502 0.736
H -2.764 -2.117 0.695
S -1.118 2.954 1.530
C -2.064 -0.944 -2.176
H 0.980 0.536 -4.277
H 1.491 0.782 -1.390
C -0.117 2.824 3.002
N -0.250 -0.264 2.379
H 1.783 -2.021 -2.597
H -0.107 3.834 3.423
O -0.283 3.412 0.458
C 0.433 0.089 0.275
H 1.801 2.985 2.358
C 0.726 -2.194 -2.391
H -2.598 -0.014 -1.980
H 0.651 -2.684 -1.420
N 0.881 -0.908 2.230
H -2.414 -1.356 -3.123
H -0.054 1.557 -1.181
H -2.082 1.290 0.193
F 2.195 -3.439 0.613
O 1.757 1.730 3.845
H 0.337 -2.886 -3.139

Structure: C[Si](C)(CC(=O)O)Cc1c(OCF)nnn1CS(=O)(=O)CNO

29
C8H14N4O2Si
H 2.243 0.315 -1.319
N -2.784 -3.007 1.093
C 1.120 1.987 -1.903
C 2.002 -0.272 1.657
O 0.254 1.459 -2.565
H 0.246 2.458 2.528
H -1.418 -2.398 -2.400
N -0.525 0.407 0.339
N -0.533 -0.649 -0.598
C 1.992 1.298 -0.922
C -1.792 -2.556 -1.394
H -1.761 -1.325 1.734
H 1.584 -0.401 2.655
H 3.052 0.004 1.760
H -1.306 1.041 0.225
H 0.693 3.668 -2.589
O 1.333 3.318 -1.955
H 1.797 3.020 1.907
C 0.830 2.605 1.620
C -3.046 -3.774 0.039
H 0.325 3.348 1.002
H 2.902 1.866 -0.736
C -1.432 -1.686 -0.363
H 1.953 -1.233 1.143
C -1.979 -1.961 0.888
H -0.514 -0.312 -1.554
H -3.695 -4.624 0.203
N -2.593 -3.598 -1.204
Si 1.054 1.004 0.707

Structure: C[Si](C)(CC(=O)O)NNc1cncnc1

41
C12H21NO5SSi
H -1.158 -0.224 3.294
H 1.235 0.756 -3.114
H 1.369 3.149 -1.191
C 0.706 -3.176 0.946
O -1.566 -1.098 0.732
H -2.578 0.298 -1.178
C 0.780 -0.778 2.439
Si -0.510 1.627 -1.640
C -1.910 0.904 -0.568
H 0.124 3.324 0.051
S 0.871 -2.539 2.575
H -1.883 3.537 -2.422
H -1.424 -0.547 -3.515
H 0.782 2.102 2.979
H 1.494 -2.753 0.326
C 0.625 1.127 3.433
H 0.257 -2.738 -2.416
H 1.223 1.947 0.096
C -1.346 2.717 -2.902
H 0.846 -4.250 1.049
H -2.062 2.154 -3.503
O -0.261 -2.916 3.365
C 0.448 0.276 -2.523
H -0.283 -2.939 0.572
H 0.108 -1.066 -4.239
H 0.997 -0.658 -0.682
O 2.201 -2.826 3.023
C -1.475 0.099 0.605
H -2.459 1.776 -0.206
O -0.904 0.877 1.548
H -0.930 -1.820 -1.461
N 0.992 -0.839 -1.680
O 1.807 -0.086 1.746
C -0.090 -1.740 -2.152
H 2.576 -0.195 3.745
C -0.378 -0.772 -3.313
H -0.613 3.154 -3.582
C 0.659 2.603 -0.568
C -0.371 0.209 2.681
C 1.718 0.101 3.163
H 0.383 1.223 4.488

Structure: C[Si](C)(CC(=O)O[C@@H]1C[C@@H]2O[C@@]21S(C)(=O)=O)[C@@H]1CCN1

41
C12H21NO5SSi
H -0.346 -4.030 -0.836
H 3.070 2.244 -2.609
H 1.424 -0.122 1.611
H -4.176 -0.229 -0.159
H 2.837 3.453 -1.350
C -3.015 -1.360 1.361
C -3.172 -0.334 0.242
H 3.571 1.898 -0.948
O -0.991 -3.415 2.553
H 0.663 3.574 1.935
O 0.506 -2.143 1.035
H 1.138 1.554 3.292
C -2.018 -2.109 0.585
H 2.216 3.383 1.086
C -0.194 2.582 -2.129
O -0.240 -2.034 -2.130
H -2.753 0.635 0.504
H -0.199 1.495 0.942
Si 1.129 1.664 -1.183
H 1.675 -0.334 -2.630
C 0.845 1.701 0.672
H -0.217 3.632 -1.831
C 1.385 2.857 1.554
N 1.800 0.792 1.385
H -1.432 -4.958 0.266
H -0.005 2.551 -3.204
C 2.808 2.383 -1.559
C 1.211 -0.163 -1.659
H 2.861 1.860 2.953
H -1.181 2.157 -1.947
H -2.507 -1.612 -1.516
O -1.000 -0.360 -0.844
C 1.874 1.754 2.507
C -0.513 -4.384 0.178
H -3.116 -1.269 2.430
C -2.154 -1.139 -0.605
C -0.045 -0.967 -1.604
O -3.314 -2.644 0.792
H 0.336 -4.961 0.537
S -0.638 -2.988 1.236
H 1.877 -0.617 -0.915

Structure: C[Si](C)(CC(=O)O[C@@H]1C[C@H]2O[C@@]12S(C)(=O)=O)[C@@H]1CCN1